# Computed reaction energies (gas phase, 298.15 K, from a machine-learned potential, ±3 kJ/mol)

reaction                                             type                                             reaction enthalpy (kJ/mol)  ΔG (kJ/mol)  log10 K
C1=CC(C2CCC2)C=CO1 + [H][H] → CCCCC1C=COC=C1         opening of the four-membered ring with hydrogen  -139.7                      -110.2       19.3
C1=CC(C2CCC2)C=CO1 + O → OC1CC(C2CCC2)C=CO1          addition of water to the C=C bond                -59.4                       -10.1        1.8
FC(F)(F)OCN=CCCl + C → C=NCOC(F)(F)F + CCCl          exchange of groups with methane                  20.9                        13.3         -2.3
FC(F)(F)OCN=CCCl + ClCl → FC(F)(F)OCN=CC(Cl)Cl + Cl  chlorination of a saturated carbon               -99.3                       -95.4        16.7